Calculated reaction thermochemistry (gas phase, 298.15 K, ±0.9 kcal/mol)

| reaction | type | heat of reaction (kcal/mol) | Gibbs energy of reaction (kcal/mol) | log10 K |
| --- | --- | --- | --- | --- |
| Cc1cccc2cc(-c3ccccc3)[nH]c12 + O[N+](=O)[O-] = Cc1cc([N+](=O)[O-])cc2cc(-c3ccccc3)[nH]c12 + O | nitration of the aromatic ring with nitric acid | -32.8 | -31.2 | 22.9 |
| Cc1cccc2cc(-c3ccccc3)[nH]c12 + ClCl = ClCc1cccc2cc(-c3ccccc3)[nH]c12 + Cl | chlorination of a saturated carbon | -28.5 | -27.6 | 20.2 |
| Cc1cccc2cc(-c3ccccc3)[nH]c12 + ClCl = Cc1cccc2cc(-c3cccc(Cl)c3)[nH]c12 + Cl | chlorination of the aromatic ring | -29.4 | -28.7 | 21.1 |
| Cc1cccc2cc(-c3ccccc3)[nH]c12 + O[N+](=O)[O-] = Cc1c([N+](=O)[O-])ccc2cc(-c3ccccc3)[nH]c12 + O | nitration of the aromatic ring with nitric acid | -29.5 | -27.7 | 20.3 |
| Cc1cccc2cc(-c3ccccc3)[nH]c12 + ClCl = Cc1c(Cl)ccc2cc(-c3ccccc3)[nH]c12 + Cl | chlorination of the aromatic ring | -29.4 | -29.1 | 21.4 |
| CS(=O)(=O)N1CCN(Br)CC1 + ClCl = CS(=O)(=O)N1CCN(Br)CC1Cl + Cl | chlorination of a saturated carbon | -32.1 | -31.5 | 23.1 |
| CS(=O)(=O)N1CCN(Br)CC1 + ClCl = O=S(=O)(CCl)N1CCN(Br)CC1 + Cl | chlorination of a saturated carbon | -23.8 | -23.3 | 17.1 |
| N#CCCN(CNCN)c1nsnc1O + C = CCC#N + CN(CNCN)c1nsnc1O | exchange of groups with methane | 5.1 | 1.7 | -1.2 |
| N#CCCN(CNCN)c1nsnc1O + C = CC#N + CCN(CNCN)c1nsnc1O | exchange of groups with methane | 3.3 | 0.9 | -0.6 |
| N#CCCN(CNCN)c1nsnc1O + O = NCNCN(CCC(N)=O)c1nsnc1O | addition of water to the C≡N bond | -16.5 | -6.5 | 4.8 |
| N#CCCN(CNCN)c1nsnc1O + ClCl = N#CC(Cl)CN(CNCN)c1nsnc1O + Cl | chlorination of a saturated carbon | -24.8 | -24.1 | 17.6 |
| N#CCCN(CNCN)c1nsnc1O + ClCl = N#CCCN(c1nsnc1O)C(Cl)NCN + Cl | chlorination of a saturated carbon | -29.0 | -28.7 | 21.1 |